A relaxed molecule, computed positions (Å). Atoms in no particular order

33
C13H17ClNP
C -1.017 3.138 -2.485
H 2.709 -0.133 0.721
H 2.697 0.761 3.032
Cl 0.714 0.656 5.059
C 2.649 -3.097 -1.194
H 1.370 -0.840 -1.176
C 1.842 -0.283 1.352
C 0.798 -1.542 -0.554
C -1.037 0.642 -1.246
C -2.536 2.740 -0.193
C -0.381 -0.664 2.971
C 0.741 -0.974 0.854
H -1.547 4.065 -2.703
H -3.094 3.659 -0.372
C -1.271 -0.652 -1.528
H -1.243 -0.798 3.608
H -2.145 -0.922 -2.110
H 1.067 -3.633 0.081
C 1.845 0.220 2.646
H -0.595 2.758 -3.414
H -1.231 -1.681 1.285
C 1.517 -2.862 -0.533
H -0.206 3.351 -1.787
C 0.727 0.024 3.446
P -2.196 1.904 -1.797
H -0.605 -2.548 -1.706
H -1.615 2.984 0.339
N -0.525 -1.738 -1.114
H -3.143 2.087 0.434
H 3.143 -4.055 -1.136
H 3.112 -2.332 -1.804
H -0.177 0.929 -0.649
C -0.367 -1.161 1.673

SMILES: C=C[C@@H](N/C=C/P(C)C)c1ccc(Cl)cc1